Distorted molecules, calculated positions (Å) and forces (eV/Å, ±0.009). Atoms in the order of the SMILES, hydrogens last

CP(C)CN(C=O)Cc1ccc(C(F)(F)F)cc1:

Energy above the relaxed shape: 0.448 eV

Positions:
C1 -1.148 4.007 0.952
P2 0.278 2.843 0.882
C3 0.706 2.752 2.629
C4 -0.754 1.253 0.785
N5 -1.265 1.017 -0.516
C6 -2.594 1.198 -0.763
O7 -3.364 1.592 0.075
C8 -0.368 0.540 -1.542
C9 0.191 -0.822 -1.253
C10 -0.651 -1.892 -0.866
C11 -0.125 -3.138 -0.625
C12 1.252 -3.348 -0.740
C13 1.826 -4.685 -0.422
F14 1.340 -5.631 -1.269
F15 3.179 -4.721 -0.483
F16 1.450 -5.146 0.806
C17 2.147 -2.291 -1.065
C18 1.600 -1.062 -1.316
H19 -1.715 4.000 0.040
H20 -0.746 4.998 1.101
H21 -1.831 3.822 1.773
H22 1.193 3.710 2.945
H23 1.473 1.945 2.803
H24 -0.103 2.581 3.301
H25 -0.065 0.415 1.076
H26 -1.556 1.350 1.531
H27 -2.826 0.946 -1.798
H28 -0.919 0.513 -2.462
H29 0.437 1.308 -1.671
H30 -1.696 -1.700 -0.805
H31 -0.742 -3.914 -0.307
H32 3.192 -2.438 -1.160
H33 2.231 -0.185 -1.626

Forces:
C1 0.462 0.112 0.387
P2 -0.887 -0.372 -0.675
C3 2.101 0.165 0.712
C4 1.509 0.053 1.414
N5 -0.637 -0.268 -0.586
C6 1.108 -0.098 0.223
O7 -0.883 0.195 0.114
C8 0.702 0.881 0.245
C9 1.201 -1.217 0.526
C10 0.900 1.423 -0.741
C11 1.491 0.579 -0.203
C12 1.088 0.903 0.199
C13 -0.261 -1.423 0.248
F14 0.531 0.472 0.078
F15 -1.102 0.005 0.065
F16 0.500 0.643 -0.546
C17 -1.704 -1.066 0.139
C18 -1.044 2.317 -0.719
H19 -0.141 -0.063 -0.477
H20 0.103 0.407 -0.089
H21 -0.095 -0.311 0.192
H22 -0.358 -0.737 -0.338
H23 -0.702 0.743 -0.246
H24 -0.853 -0.193 0.396
H25 -0.643 0.561 -0.169
H26 0.126 -0.257 -0.482
H27 -0.418 -0.001 -0.260
H28 -0.335 0.010 -0.541
H29 -0.379 -0.810 0.071
H30 -0.637 -0.062 0.184
H31 -0.895 -1.236 0.352
H32 0.668 -0.284 0.081
H33 -0.519 -1.066 0.448

CC(=O)OC[C@@H](CO)c1ccc(N)cc1:

Energy above the relaxed shape: 0.587 eV

Positions:
C1 -0.687 -1.836 -3.433
C2 0.268 -2.095 -2.286
O3 1.399 -2.479 -2.400
O4 -0.327 -1.769 -1.130
C5 0.458 -2.039 0.089
C6 1.129 -0.757 0.605
C7 2.216 -0.206 -0.377
O8 3.184 -1.181 -0.662
C9 0.135 0.337 1.011
C10 0.008 0.698 2.330
C11 -0.837 1.713 2.778
C12 -1.622 2.388 1.823
N13 -2.555 3.352 2.237
C14 -1.493 2.048 0.462
C15 -0.586 1.049 0.059
H16 -1.586 -2.400 -3.271
H17 -0.163 -2.180 -4.309
H18 -0.910 -0.793 -3.476
H19 -0.303 -2.310 0.804
H20 1.176 -2.771 -0.096
H21 1.690 -1.055 1.498
H22 2.708 0.675 0.072
H23 1.675 0.131 -1.337
H24 2.866 -1.816 -1.248
H25 0.668 0.176 3.110
H26 -0.934 1.915 3.802
H27 -2.324 3.786 3.129
H28 -2.743 4.035 1.525
H29 -2.055 2.512 -0.245
H30 -0.578 0.798 -0.930

Forces:
C1 1.144 -0.886 0.468
C2 -1.106 0.831 -0.070
O3 0.488 -0.372 -0.023
O4 0.753 -0.539 0.551
C5 -1.333 2.457 -0.065
C6 0.276 0.619 -0.231
C7 -1.535 -0.036 -0.947
O8 1.406 1.865 1.841
C9 0.989 -0.688 -0.998
C10 1.083 -0.405 2.396
C11 -0.204 -0.486 -2.132
C12 0.223 -0.102 0.147
N13 0.236 -0.074 0.210
C14 2.095 -1.633 2.235
C15 -1.292 1.074 2.671
H16 -0.454 -0.153 -0.008
H17 -0.149 0.087 -0.480
H18 -0.186 0.671 -0.108
H19 -0.017 -0.455 0.173
H20 0.914 -1.348 -0.305
H21 -0.149 -0.071 0.019
H22 -0.189 -0.518 -0.247
H23 0.843 -0.283 1.226
H24 -1.159 -1.417 -1.595
H25 -1.109 0.708 -1.227
H26 -0.056 0.359 1.173
H27 -0.120 -0.146 -0.481
H28 -0.083 0.167 0.064
H29 -1.595 1.385 -1.870
H30 0.284 -0.613 -2.389

OB(O)c1cc(-c2ccncc2)n[nH]1:

Energy above the relaxed shape: 1.205 eV

Positions:
O1 1.708 0.235 -4.135
B2 1.789 0.778 -2.978
O3 2.616 1.746 -2.684
C4 0.888 0.218 -1.868
C5 0.846 0.613 -0.513
C6 -0.250 -0.261 -0.014
C7 -0.878 -0.358 1.278
C8 -1.885 -1.243 1.626
C9 -2.325 -1.255 2.960
N10 -1.819 -0.518 3.966
C11 -0.841 0.249 3.640
C12 -0.291 0.378 2.386
N13 -0.775 -1.083 -0.977
N14 -0.073 -0.680 -2.017
H15 2.233 0.560 -4.901
H16 3.282 2.029 -3.370
H17 1.318 1.371 0.074
H18 -2.347 -1.751 0.891
H19 -3.223 -1.891 3.195
H20 -0.423 0.863 4.453
H21 0.573 0.993 2.262
H22 -0.282 -1.142 -2.868

Forces:
O1 -0.060 -1.914 -5.259
B2 -0.617 -0.083 2.074
O3 3.017 2.827 -0.009
C4 0.651 1.883 2.097
C5 -3.077 -2.752 -0.028
C6 0.172 0.164 -0.778
C7 2.208 1.215 2.917
C8 0.961 2.253 2.626
C9 -1.280 -0.785 -0.208
N10 -2.390 -2.069 -0.168
C11 2.356 2.185 0.486
C12 -1.103 -1.177 -1.722
N13 1.433 2.292 1.298
N14 -0.482 -1.687 -1.982
H15 -0.663 -0.332 1.233
H16 -1.398 -0.600 1.239
H17 0.425 0.117 -0.261
H18 -1.582 -1.972 -2.128
H19 1.143 0.636 -0.050
H20 -0.095 -0.319 -0.344
H21 0.274 0.366 -0.229
H22 0.105 -0.248 -0.802